Distorted molecules, computed forces (eV/Å, ±0.009) and positions (Å). Atoms in the order of the SMILES, hydrogens last

C=C[C@@H](O/C=C/CC)OC(F)(F)F

Energy above the relaxed shape: 6.712 eV

{"atoms": ["C", "C", "C", "O", "C", "C", "C", "C", "O", "C", "F", "F", "F", "H", "H", "H", "H", "H", "H", "H", "H", "H", "H", "H"],
 "forces": [[-3.465, -7.205, 2.595], [1.61, 2.654, -1.241], [-0.882, 0.12, 11.713], [0.134, 0.078, -2.883], [2.399, -0.169, -0.556], [2.483, -0.239, -2.946], [2.771, -2.34, 3.888], [-3.986, 4.463, 3.427], [0.429, 5.456, -1.864], [-8.081, -7.025, 4.144], [1.664, -1.189, -3.281], [2.822, 3.268, -2.201], [2.393, 1.37, 1.339], [0.265, 1.641, -4.108], [0.768, 1.316, 1.208], [0.521, 1.021, -1.45], [0.055, -1.722, -3.446], [-1.163, 0.119, 0.317], [-0.803, 0.23, -0.462], [1.351, 2.623, -0.105], [-2.636, -1.246, -1.725], [-0.494, -4.167, 0.224], [1.651, 0.232, -1.65], [0.192, 0.715, -0.937]],
 "positions": [[1.712, 2.018, -3.125], [1.093, 0.746, -2.778], [1.022, 0.34, -1.446], [-0.323, -0.057, -0.926], [-0.672, -0.129, 0.42], [-1.82, -0.709, 0.8], [-2.14, -1.027, 2.14], [-3.263, -0.242, 2.557], [1.902, -0.929, -0.892], [3.13, -0.405, -0.298], [2.687, 0.12, 1.093], [3.851, 0.421, -0.787], [3.623, -1.65, -0.173], [1.578, 2.105, -4.102], [1.899, 2.709, -2.387], [0.616, -0.1, -3.292], [1.271, 1.167, -0.464], [0.232, 0.114, 1.016], [-2.307, -1.239, 0.009], [-2.484, -2.194, 2.247], [-1.143, -0.732, 2.855], [-3.127, 1.074, 2.399], [-3.666, -0.351, 3.668], [-4.197, -0.629, 2.13]]}

CCc1ccc(-c2ccc(C)cc2)s1

Energy above the relaxed shape: 5.122 eV

{"atoms": ["C", "C", "C", "C", "C", "C", "C", "C", "C", "C", "C", "C", "C", "S", "H", "H", "H", "H", "H", "H", "H", "H", "H", "H", "H", "H", "H", "H"],
 "forces": [[-5.806, -7.045, -5.104], [-3.514, 2.875, 0.799], [9.087, 1.287, -5.644], [-5.704, -1.244, 6.951], [0.864, 0.334, 2.535], [-3.475, -1.278, -8.574], [-5.435, -3.456, 3.411], [4.32, 3.564, 1.281], [0.32, 0.548, 3.051], [2.647, -0.229, 1.46], [-4.741, 6.62, -4.673], [-2.317, 0.924, -5.21], [7.708, 4.183, 4.564], [-0.535, 0.039, 1.368], [5.431, 1.268, 2.572], [0.456, 0.627, 2.399], [1.584, 2.573, -0.374], [0.492, 1.068, -0.194], [0.739, -0.72, 0.264], [-0.912, -0.238, -0.109], [0.578, 0.086, -1.474], [0.765, 0.484, -1.446], [-2.238, -1.656, -0.971], [1.886, -1.25, -0.511], [1.099, -5.752, 2.84], [1.463, 1.108, 0.578], [-0.794, -0.974, 1.344], [-3.966, -3.748, -1.131]],
 "positions": [[0.774, -1.219, -4.607], [-0.353, -0.402, -4.274], [-0.785, -0.257, -2.8], [-1.886, -0.565, -2.346], [-1.8, -0.417, -0.849], [-0.507, -0.019, -0.272], [-0.049, 0.244, 0.977], [0.906, 1.069, 1.264], [1.371, 1.363, 2.522], [0.664, 0.747, 3.615], [1.177, 0.895, 5.131], [-0.289, -0.212, 3.399], [-0.864, -0.368, 1.996], [0.514, 0.194, -1.759], [1.608, -1.018, -4.178], [0.817, -1.346, -5.787], [0.385, -2.366, -4.327], [-0.186, 0.599, -4.609], [-1.302, -0.581, -4.831], [-2.68, -0.942, -2.929], [-2.601, -0.567, -0.065], [1.347, 1.634, 0.504], [2.275, 2.094, 2.786], [0.322, 1.507, 5.65], [1.378, 0.054, 5.534], [2.027, 1.481, 4.988], [-0.779, -0.637, 4.206], [-1.527, -1.031, 1.766]]}

COc1ccc(CCCO)cc1

Energy above the relaxed shape: 0.192 eV

{"atoms": ["C", "O", "C", "C", "C", "C", "C", "C", "C", "O", "C", "C", "H", "H", "H", "H", "H", "H", "H", "H", "H", "H", "H", "H", "H", "H"],
 "forces": [[-0.012, 0.029, -0.001], [0.001, 0.009, 0.0], [-0.037, -0.006, -0.025], [0.048, -0.03, -0.011], [-0.008, 0.022, 0.027], [-0.002, -0.016, 0.007], [0.013, 0.008, -0.015], [-0.022, 0.03, -0.019], [-0.078, -0.115, -0.015], [-2.984, -1.828, -0.054], [0.006, 0.02, 0.006], [0.031, -0.018, 0.0], [0.006, -0.007, 0.003], [0.005, -0.015, 0.004], [0.001, -0.004, 0.004], [-0.022, 0.014, -0.001], [-0.002, -0.001, -0.005], [-0.003, 0.001, 0.003], [-0.004, 0.002, 0.005], [-0.005, -0.011, 0.011], [0.01, 0.011, 0.004], [0.017, -0.002, 0.016], [0.011, 0.003, 0.005], [3.044, 1.906, 0.052], [-0.005, -0.004, 0.005], [-0.011, 0.002, -0.004]],
 "positions": [[0.122, -2.172, -3.735], [1.126, -1.941, -2.767], [0.85, -1.015, -1.807], [1.87, -0.775, -0.884], [1.685, 0.151, 0.125], [0.487, 0.864, 0.251], [0.285, 1.833, 1.384], [0.011, 1.131, 2.718], [-1.244, 0.288, 2.694], [-2.344, 1.151, 2.414], [-0.516, 0.61, -0.674], [-0.349, -0.319, -1.703], [0.527, -2.91, -4.418], [-0.113, -1.258, -4.284], [-0.789, -2.561, -3.276], [2.798, -1.321, -0.984], [2.487, 0.331, 0.831], [-0.548, 2.495, 1.155], [1.175, 2.457, 1.494], [0.853, 0.484, 2.972], [-0.083, 1.876, 3.509], [-1.162, -0.484, 1.923], [-1.379, -0.204, 3.661], [-3.224, 0.573, 2.401], [-1.454, 1.146, -0.595], [-1.152, -0.483, -2.404]]}

COC(C)(OC)c1ccncc1

Energy above the relaxed shape: 1.880 eV

{"atoms": ["C", "O", "C", "C", "O", "C", "C", "C", "C", "N", "C", "C", "H", "H", "H", "H", "H", "H", "H", "H", "H", "H", "H", "H", "H"],
 "forces": [[0.017, 0.591, 2.746], [-0.661, -0.969, -2.144], [-1.829, -3.68, 3.433], [-2.878, 2.595, -3.488], [2.425, 2.344, -2.694], [0.341, -0.477, 0.29], [4.368, -0.988, 0.693], [-5.763, -0.987, -3.52], [2.66, 0.683, 1.257], [-0.057, -1.734, -1.006], [-1.298, -0.781, -0.283], [2.053, 3.881, 3.723], [-0.137, 0.218, -0.849], [0.109, 0.327, -0.497], [0.143, -0.197, -0.472], [1.361, 0.084, -0.042], [0.803, -0.727, 0.435], [0.723, -0.001, 1.007], [-2.056, -0.777, -0.088], [0.748, 0.989, 1.861], [0.045, -1.077, 0.138], [1.097, 1.972, 1.701], [-1.363, -0.151, -0.601], [0.737, -0.622, -0.205], [-1.592, -0.514, -1.397]],
 "positions": [[-0.218, 2.607, 1.188], [0.307, 1.321, 1.039], [-0.191, 0.723, -0.179], [0.039, 1.444, -1.38], [-1.665, 0.484, -0.047], [-2.057, -0.211, 1.047], [0.399, -0.687, -0.277], [1.749, -0.921, 0.433], [2.284, -2.158, 0.246], [1.806, -3.077, -0.544], [0.714, -2.845, -1.249], [-0.055, -1.718, -1.194], [0.032, 2.833, 2.255], [0.261, 3.339, 0.568], [-1.31, 2.665, 1.147], [1.025, 1.766, -1.541], [-0.624, 2.363, -1.435], [-0.355, 0.915, -2.29], [-3.09, -0.209, 0.965], [-1.867, 0.299, 1.931], [-1.601, -1.17, 1.093], [2.125, -0.205, 1.041], [3.286, -2.35, 0.746], [0.247, -3.621, -1.836], [-0.953, -1.423, -1.62]]}

C[S@@](=O)N(CF)C(=O)O

Energy above the relaxed shape: 3.221 eV

{"atoms": ["C", "S", "O", "N", "C", "F", "C", "O", "O", "H", "H", "H", "H", "H", "H"],
 "forces": [[-4.971, 0.158, 4.44], [5.312, 0.503, -0.858], [-1.7, 0.109, 0.838], [-4.205, 6.846, 9.866], [0.087, 0.16, -5.193], [1.647, -0.972, 1.164], [7.32, -2.778, -13.902], [-1.831, 0.076, 3.223], [-3.029, -5.237, -2.879], [0.29, -1.404, -3.654], [2.51, -0.021, -1.54], [0.619, 0.45, 0.843], [-0.178, 1.934, 4.292], [-1.578, -2.461, 0.22], [-0.292, 2.637, 3.141]],
 "positions": [[0.658, 1.962, -0.349], [1.051, 0.64, 0.83], [0.703, 1.079, 2.163], [0.114, -0.736, 0.351], [-1.206, -0.692, 0.978], [-2.143, 0.131, 0.266], [0.435, -1.213, -0.696], [1.426, -0.901, -1.476], [-0.358, -2.08, -1.183], [0.927, 1.637, -1.254], [-0.506, 2.124, -0.058], [1.192, 2.855, -0.134], [-0.942, -0.352, 1.866], [-1.512, -1.66, 0.929], [-0.058, -2.621, -2.049]]}

CC(=O)/C=C/[C@@H](C=O)CF

Energy above the relaxed shape: 0.274 eV

{"atoms": ["C", "C", "O", "C", "C", "C", "C", "O", "C", "F", "H", "H", "H", "H", "H", "H", "H", "H", "H"],
 "forces": [[-0.791, 0.726, -0.551], [0.538, -3.462, 2.498], [-0.064, 2.848, -1.994], [0.278, 2.997, -1.202], [-0.561, -1.546, -0.074], [0.612, -2.097, 0.516], [0.546, 0.247, -0.335], [-0.341, 0.02, 0.09], [-0.712, -0.05, -0.524], [0.146, 0.019, -0.181], [0.274, -0.141, -0.316], [0.225, -0.155, 0.17], [-0.044, -0.296, 0.524], [-0.308, -1.095, -0.02], [0.123, 0.282, 0.519], [0.316, 1.444, 0.187], [-0.329, -0.133, 0.208], [-0.023, 0.184, 0.531], [0.112, 0.208, -0.047]],
 "positions": [[-0.57, -0.546, -2.84], [-0.315, 0.867, -2.338], [-0.287, 1.794, -3.053], [-0.026, 1.017, -0.866], [0.026, 0.073, 0.038], [0.254, 0.295, 1.484], [-1.038, 0.107, 2.259], [-1.181, -0.756, 3.084], [1.317, -0.694, 2.017], [2.506, -0.472, 1.357], [-1.462, -0.923, -2.32], [0.268, -1.202, -2.666], [-0.748, -0.447, -3.924], [0.207, 2.089, -0.624], [-0.183, -0.947, -0.318], [0.613, 1.272, 1.641], [-1.807, 0.845, 1.983], [1.497, -0.576, 3.067], [0.996, -1.727, 1.84]]}

CO[C@@](O)(CSC)[S@@](C)=O

Energy above the relaxed shape: 7.547 eV

{"atoms": ["C", "O", "C", "O", "C", "S", "C", "S", "C", "O", "H", "H", "H", "H", "H", "H", "H", "H", "H", "H", "H", "H"],
 "forces": [[-7.115, 2.258, 5.795], [2.015, -2.287, -1.203], [-11.134, -4.06, 16.644], [0.377, 1.022, -6.284], [14.642, 1.948, -14.988], [0.461, 0.6, -0.821], [3.32, 4.113, -2.514], [-3.827, -2.571, -0.037], [3.451, 5.03, 6.083], [0.862, 1.003, -0.692], [1.3, 0.2, -3.244], [4.05, 0.799, -1.227], [1.524, -1.005, 0.353], [-1.2, 1.49, 4.182], [-0.906, -0.262, 1.038], [-2.146, -0.584, -0.592], [-0.653, -2.007, 1.984], [-2.131, -2.271, -0.805], [-1.232, 0.287, 1.736], [-1.866, -2.468, 0.338], [0.586, -2.718, -1.239], [-0.377, 1.483, -4.504]],
 "positions": [[-1.372, -1.935, -0.612], [-1.25, -0.623, 0.307], [0.19, -0.432, 0.6], [0.66, -1.613, 1.513], [0.873, -0.385, -0.391], [0.262, 0.829, -1.576], [1.802, 1.145, -2.43], [0.361, 1.128, 1.839], [-1.438, 1.547, 1.377], [0.177, 0.413, 3.158], [-0.921, -1.744, -1.483], [-2.73, -2.055, -0.529], [-1.227, -2.758, 0.022], [0.452, -1.394, 2.358], [1.197, -1.225, -1.048], [1.979, -0.011, -0.086], [1.676, 2.02, -3.282], [2.651, 1.82, -1.831], [2.37, 0.414, -3.122], [-2.171, 0.927, 1.681], [-1.616, 2.566, 2.152], [-1.45, 2.161, 0.604]]}

COCC=C=CCN(C)C

Energy above the relaxed shape: 0.506 eV

{"atoms": ["C", "O", "C", "C", "C", "C", "C", "N", "C", "C", "H", "H", "H", "H", "H", "H", "H", "H", "H", "H", "H", "H", "H", "H", "H"],
 "forces": [[-0.64, -2.073, 1.121], [0.381, 0.895, -1.537], [-0.213, -1.862, 0.605], [2.385, 1.426, 3.433], [-2.907, -0.534, -3.615], [1.435, 0.384, 0.352], [-0.477, 1.285, -1.278], [-0.119, 1.384, 0.057], [1.476, -0.739, 1.87], [0.056, -1.737, -0.953], [-0.241, 0.768, -0.216], [0.138, 0.261, -0.938], [0.374, 0.814, 0.428], [0.021, 0.409, 0.061], [-0.04, 0.51, -0.072], [-0.321, -0.795, -0.508], [-0.357, -0.114, 0.938], [0.733, -1.069, 0.487], [-0.129, -0.403, 0.252], [0.033, -0.385, -0.359], [0.193, 0.121, -0.893], [-1.298, -0.095, -0.135], [-0.424, 0.185, 1.225], [0.274, 0.549, 0.14], [-0.332, 0.814, -0.466]],
 "positions": [[-0.989, 0.626, -2.743], [-2.35, 0.196, -2.606], [-2.774, 0.048, -1.305], [-2.196, -1.237, -0.745], [-1.341, -1.193, 0.324], [-0.501, -1.189, 1.295], [0.989, -1.061, 1.103], [1.515, 0.143, 1.71], [0.994, 1.377, 1.029], [2.975, 0.171, 1.689], [-0.324, -0.205, -2.397], [-0.826, 0.81, -3.771], [-0.846, 1.495, -2.146], [-2.519, 0.869, -0.648], [-3.852, -0.121, -1.338], [-2.432, -2.172, -1.173], [-0.832, -1.197, 2.299], [1.457, -1.89, 1.552], [1.223, -1.033, 0.015], [1.356, 2.256, 1.59], [1.325, 1.416, 0.012], [-0.056, 1.391, 1.1], [3.395, 0.142, 0.618], [3.32, 1.037, 2.212], [3.366, -0.74, 2.217]]}